Conformers, calculated (isolated molecules, atoms numbered as in the SMILES, hydrogens last, ±0.004 eV):

CC(C)(Cl)CN

conformer	shape	relative energy (eV)
1	C1-C2-C5-N6 -177°; C2-C5-N6-H15 57°	0.000
2	C1-C2-C5-N6 -55°; C2-C5-N6-H15 -68°	0.005
3	C1-C2-C5-N6 -62°; C2-C5-N6-H15 -158°	0.037
4	C1-C2-C5-N6 -64°; C2-C5-N6-H15 61°	0.048
5	C1-C2-C5-N6 -176°; C2-C5-N6-H15 -156°	0.111

CC(C)(Cl)CS

conformer	shape	relative energy (eV)
1	C1-C2-C5-S6 -178°; C2-C5-S6-H15 -64°	0.000
2	C1-C2-C5-S6 -63°; C2-C5-S6-H15 -77°	0.001
3	C1-C2-C5-S6 -57°; C2-C5-S6-H15 82°	0.060
4	C1-C2-C5-S6 -64°; C2-C5-S6-H15 179°	0.067

CC(C)(Cl)CS(C)(=O)=O

conformer	shape	relative energy (eV)
1	C1-C2-C5-S6 -64°; C2-C5-S6-C7 -180°	0.000
2	C1-C2-C5-S6 -45°; C2-C5-S6-C7 -61°	0.022
3	C1-C2-C5-S6 -165°; C2-C5-S6-C7 -166°	0.114
4	C1-C2-C5-S6 -47°; C2-C5-S6-C7 87°	0.153
5	C1-C2-C5-S6 -159°; C2-C5-S6-C7 -43°	0.203

CC(C)(Cl)Cc1ccccc1

conformer	shape	relative energy (eV)
1	C1-C2-C5-C6 63°; C2-C5-C6-C7 -90°	0.000
2	C1-C2-C5-C6 176°; C2-C5-C6-C7 -92°	0.015
3	C1-C2-C5-C6 65°; C2-C5-C6-C7 0°	0.216

CC(C)(F)CBr

conformer	shape	relative energy (eV)
1	C1-C2-C5-Br6 65°	0.000
2	C1-C2-C5-Br6 -56°	0.038

CC(C)(F)CC(F)(F)F

conformer	shape	relative energy (eV)
1	C1-C2-C5-C6 -65°; C2-C5-C6-F7 180°	0.000
2	C1-C2-C5-C6 46°; C2-C5-C6-F7 169°	0.019